## Isomers (computed, gas phase, 298.15 K, machine-learned potential, ±1.6 kJ/mol)

### C10H10O

isomer,relative enthalpy (kJ/mol)
C=C/C=C\Oc1ccccc1,89
Cc1ccc(/C=C/C=O)cc1,0
C#CCC/C=C/c1ccco1,225
CC#CC/C=C/c1ccco1,210
CC#C/C=C\Cc1ccco1,213

### C9H10N2O5S

isomer,relative enthalpy (kJ/mol)
CS(=O)(=O)/C(Cc1ccc([N+](=O)[O-])cc1)=N/O,0
CS(=O)(=O)/C(Cc1ccc([N+](=O)[O-])cc1)=N\O,13